Torsional energies (computed, gas phase, the rest relaxed at each angle, atoms numbered as in the SMILES, hydrogens last, ±0.4 kJ/mol)

CC(C)/C=C/CCl:

C4-C5-C6-Cl7 angle (degrees)	energy (kJ/mol)
0	3.7
30	7.5
60	10.8
90	3.7
120	0.0
150	5.6
180	12.3
210	5.6
240	0.0
270	3.7
300	10.8
330	7.5

Oc1ccc(CF)s1:

C4-C5-C6-F7 angle (degrees)	energy (kJ/mol)
0	9.6
30	9.5
60	5.7
90	0.7
120	0.7
150	5.3
180	11.3
210	5.3
240	0.7
270	0.7
300	5.7
330	9.5

C=C[C@@H]1CC[C@@H](c2ccncc2)C1=O:

C1-C2-C3-C4 angle (degrees)	energy (kJ/mol)
0	0.8
30	7.5
60	11.8
90	8.9
120	6.0
150	6.9
180	7.6
210	4.6
240	2.7
270	5.4
300	7.2
330	1.9

FCCC(F)(F)F:

F1-C2-C3-C4 angle (degrees)	energy (kJ/mol)
0	23.6
30	14.1
60	3.0
90	3.7
120	9.1
150	4.4
180	0.0
210	4.4
240	9.1
270	3.7
300	3.0
330	14.1

CC(=O)Oc1cncs1:

C2-O4-C5-C6 angle (degrees)	energy (kJ/mol)
0	6.5
30	7.2
60	8.0
90	6.6
120	5.4
150	2.8
180	0.0
210	2.8
240	5.4
270	6.6
300	8.0
330	7.2